Computed conformers (gas phase, atoms numbered as in the SMILES, hydrogens last, machine-learned potential, ±0.4 kJ/mol)

**CCOc1cnc(/C=C/N2CNCC[C@H](C(=O)O)C2)c2c[nH]nc12**

| conformer | shape | relative energy (kJ/mol) |
| --- | --- | --- |
| 1 | C1-C2-O3-C4 -63°; C2-O3-C4-C5 139°; N6-C7-C8-C9 -4°; C8-C9-N10-C11 -174°; C14-C15-C16-O17 -112° | 0.00 |
| 2 | C1-C2-O3-C4 79°; C2-O3-C4-C5 3°; N6-C7-C8-C9 -1°; C8-C9-N10-C11 -174°; C14-C15-C16-O17 -108° | 2.01 |
| 3 | C1-C2-O3-C4 -179°; C2-O3-C4-C5 -128°; N6-C7-C8-C9 -4°; C8-C9-N10-C11 163°; C14-C15-C16-O17 -128° | 4.93 |
| 4 | C1-C2-O3-C4 -179°; C2-O3-C4-C5 0°; N6-C7-C8-C9 151°; C8-C9-N10-C11 -8°; C14-C15-C16-O17 -29° | 9.72 |
| 5 | C1-C2-O3-C4 -179°; C2-O3-C4-C5 0°; N6-C7-C8-C9 -157°; C8-C9-N10-C11 -146°; C14-C15-C16-O17 -105° | 11.85 |

**CCOc1cnc(C=O)c(C)n1**

| conformer | shape | relative energy (kJ/mol) |
| --- | --- | --- |
| 1 | C1-C2-O3-C4 -180°; C2-O3-C4-C5 -180°; N6-C7-C8-O9 180° | 0.00 |
| 2 | C1-C2-O3-C4 81°; C2-O3-C4-C5 -179°; N6-C7-C8-O9 180° | 1.57 |
| 3 | C1-C2-O3-C4 -180°; C2-O3-C4-C5 0°; N6-C7-C8-O9 180° | 16.10 |

**CCOc1cnc(C=O)nc1C**

| conformer | shape | relative energy (kJ/mol) |
| --- | --- | --- |
| 1 | C1-C2-O3-C4 180°; C2-O3-C4-C5 1°; N6-C7-C8-O9 -179° | 0.00 |
| 2 | C1-C2-O3-C4 -179°; C2-O3-C4-C5 -1°; N6-C7-C8-O9 -1° | 1.26 |
| 3 | C1-C2-O3-C4 -79°; C2-O3-C4-C5 -3°; N6-C7-C8-O9 180° | 4.68 |

**CCOc1cnc(CC(=O)[C@]2(O)C[C@@H](C)OS2)o1**

| conformer | shape | relative energy (kJ/mol) |
| --- | --- | --- |
| 1 | C1-C2-O3-C4 179°; C2-O3-C4-C5 -1°; N6-C7-C8-C9 83°; C7-C8-C9-O10 71°; C8-C9-C11-O12 176°; hydrogen bond O12-H···O10 1.97 Å | 0.00 |
| 2 | C1-C2-O3-C4 -79°; C2-O3-C4-C5 -6°; N6-C7-C8-C9 78°; C7-C8-C9-O10 71°; C8-C9-C11-O12 177°; hydrogen bond O12-H···O10 1.97 Å | 4.16 |
| 3 | C1-C2-O3-C4 180°; C2-O3-C4-C5 -1°; N6-C7-C8-C9 115°; C7-C8-C9-O10 -25°; C8-C9-C11-O12 170°; hydrogen bond O12-H···O10 1.97 Å | 4.32 |
| 4 | C1-C2-O3-C4 -80°; C2-O3-C4-C5 -1°; N6-C7-C8-C9 -36°; C7-C8-C9-O10 -88°; C8-C9-C11-O12 -44°; hydrogen bond O12-H···N6 1.90 Å | 6.09 |
| 5 | C1-C2-O3-C4 179°; C2-O3-C4-C5 1°; N6-C7-C8-C9 -117°; C7-C8-C9-O10 57°; C8-C9-C11-O12 169°; hydrogen bond O12-H···O10 2.00 Å | 6.41 |

**CCOc1cnc(Cl)c2c(OC)nncc12**

| conformer | shape | relative energy (kJ/mol) |
| --- | --- | --- |
| 1 | C1-C2-O3-C4 -179°; C2-O3-C4-C5 0°; C9-C10-O11-C12 179° | 0.00 |
| 2 | C1-C2-O3-C4 79°; C2-O3-C4-C5 2°; C9-C10-O11-C12 -180° | 4.99 |

**CCOc1cnc(Cl)cc1C#C[C@H]1C[C@@H]1P(C)C**

| conformer | shape | relative energy (kJ/mol) |
| --- | --- | --- |
| 1 | C1-C2-O3-C4 -180°; C2-O3-C4-C5 -1°; C14-C15-P16-C17 96° | 0.00 |
| 2 | C1-C2-O3-C4 180°; C2-O3-C4-C5 -1°; C14-C15-P16-C17 97° | 0.62 |
| 3 | C1-C2-O3-C4 180°; C2-O3-C4-C5 1°; C14-C15-P16-C17 -163° | 0.85 |
| 4 | C1-C2-O3-C4 -179°; C2-O3-C4-C5 -1°; C14-C15-P16-C17 97° | 0.90 |
| 5 | C1-C2-O3-C4 -77°; C2-O3-C4-C5 -5°; C14-C15-P16-C17 97° | 5.92 |